Proton affinities, calculated (isolated molecules, 298.15 K, ±0.02 eV):

C=CC1COC(C(N)=O)C1

ion formed	atom	proton affinity (eV)
C=CC1COC(C(N)=[OH+])C1	O	9.251

C=CC1COC(C)C1

ion formed	atom	proton affinity (eV)
C=CC1C[OH+]C(C)C1	O	8.730

C=CC1COC(C2CC2)C1

ion formed	atom	proton affinity (eV)
C=CC1C[OH+]C(C2CC2)C1	O	8.889

C=CC1COC(C=C)C1

ion formed	atom	proton affinity (eV)
C=CC1C[OH+]C(C=C)C1	O	8.776

C=CC1COC(CN)C1

ion formed	atom	proton affinity (eV)
C=CC1COC(C[NH3+])C1	N	9.751

C=CC1COC(Cc2ccccc2)C1

ion formed	atom	proton affinity (eV)
C=CC1C[OH+]C(Cc2ccccc2)C1	O	8.997

C=CC1COC(F)C1

ion formed	atom	proton affinity (eV)
C=CC1C[OH+]C(F)C1	O	8.140

C=CC1COC(N=[N+]=[N-])C1

ion formed	atom	proton affinity (eV)
C=CC1C[OH+]C(N=[N+]=[N-])C1	O	8.387